# Molecules in contact (calculated, gas phase, best geometry found, against the relaxed molecules far apart, ±0.1 kcal/mol)

pair	binding energy (kcal/mol)	closest contact
N#C[C@@H]1CC1=O with Fc1ccccc1	5.2	H···C 2.75 Å
N[C@@H]1C=CC1 with CO	7.7	N···H 1.93 Å